Computed positions (nm) and forces (kJ/mol/nm, ±9), distorted molecules. Atoms in the order of the SMILES, hydrogens last

C#C[C@@H](C=C)O/C=C\[Si](C)(C)C

Energy above the relaxed shape: 940.8 kJ/mol

{"atoms": ["C", "C", "C", "C", "C", "O", "C", "C", "Si", "C", "C", "C", "H", "H", "H", "H", "H", "H", "H", "H", "H", "H", "H", "H", "H", "H", "H", "H"],
 "positions": [[-0.3097, 0.2954, -0.0044], [-0.2695, 0.2003, 0.0302], [-0.1979, 0.0861, 0.1196], [-0.2702, -0.0475, 0.1051], [-0.4067, -0.0438, 0.0654], [-0.074, 0.0556, 0.0492], [-0.0729, 0.0199, -0.0838], [0.0465, -0.0258, -0.1272], [0.1987, -0.0483, -0.0512], [0.167, -0.1728, 0.093], [0.2771, 0.1105, 0.0242], [0.2978, -0.1191, -0.1872], [-0.367, 0.3852, -0.0489], [-0.1786, 0.1004, 0.2023], [-0.2375, -0.1283, 0.1579], [-0.4596, -0.1588, 0.076], [-0.4424, 0.0368, 0.0225], [-0.1689, 0.0665, -0.1322], [0.0369, -0.0328, -0.2323], [0.1395, -0.2461, 0.0438], [0.2586, -0.1929, 0.1369], [0.1111, -0.1382, 0.1571], [0.3515, 0.0972, 0.0776], [0.2037, 0.1528, 0.1008], [0.2908, 0.1815, -0.0367], [0.3432, -0.0612, -0.2539], [0.2889, -0.206, -0.2126], [0.4139, -0.1464, -0.1225]],
 "forces": [[-7941.0, 16090.0, -6861.0], [7509.0, -15531.0, 8637.0], [-3836.0, -3740.0, -18674.0], [-5867.0, 3636.0, -787.0], [4465.0, -7974.0, 3115.0], [825.0, 560.0, 1277.0], [-892.0, 2000.0, 1322.0], [-4773.0, 1301.0, -1893.0], [2178.0, 28.0, 2985.0], [7543.0, 4435.0, -3689.0], [-9104.0, -3499.0, 620.0], [4640.0, 5496.0, 7528.0], [1574.0, -2036.0, 1077.0], [3299.0, 3510.0, 13832.0], [1256.0, -1955.0, 999.0], [1006.0, 3709.0, -630.0], [-2219.0, 3416.0, -1912.0], [1942.0, -1565.0, 69.0], [422.0, -364.0, -1205.0], [-3033.0, -7118.0, -3909.0], [1850.0, -556.0, 888.0], [-5879.0, 3244.0, 5963.0], [7188.0, -1688.0, 4516.0], [365.0, -632.0, -1011.0], [1116.0, 5121.0, -4761.0], [1080.0, 2555.0, -3027.0], [-1925.0, -9283.0, -3260.0], [-2789.0, 840.0, -1209.0]]}

O=C/C=C\[C@@H](O)CF

Energy above the relaxed shape: 267.4 kJ/mol

{"atoms": ["O", "C", "C", "C", "C", "O", "C", "F", "H", "H", "H", "H", "H", "H", "H"],
 "positions": [[0.2011, 0.0708, 0.0944], [0.0951, 0.0979, 0.1634], [-0.0482, 0.0848, 0.1567], [-0.082, -0.0039, 0.0625], [-0.0269, -0.0771, -0.0347], [-0.0947, -0.1841, -0.0782], [0.0136, 0.0087, -0.1574], [0.0701, -0.0645, -0.2566], [0.1183, 0.1655, 0.2609], [-0.1005, 0.1372, 0.2172], [-0.1875, -0.0026, 0.0658], [0.0738, -0.1109, 0.005], [-0.0423, -0.218, -0.1434], [-0.0756, 0.0344, -0.2046], [0.0899, 0.0922, -0.1387]],
 "forces": [[-4621.0, 80.0, 1585.0], [5302.0, 3160.0, 2264.0], [6552.0, -4497.0, -5769.0], [-5886.0, 3587.0, 4056.0], [7315.0, -1324.0, -2900.0], [-3731.0, -402.0, 1803.0], [1311.0, 1578.0, 795.0], [1019.0, -1725.0, -472.0], [-12.0, -1341.0, -1515.0], [-3644.0, 2918.0, 3584.0], [-1627.0, -931.0, -569.0], [-460.0, 167.0, -281.0], [1686.0, -1734.0, -2643.0], [-1649.0, 1445.0, -230.0], [-1555.0, -978.0, 294.0]]}